## Computed bond dissociation enthalpy by substituent (gas phase, 298.15 K, ±0.02 eV)

| substituent | molecule | product | bond dissociation enthalpy (eV) |
| --- | --- | --- | --- |
| cyclobutyl | c1cnc(C2CCC2)c(C2CCC2)c1 | [c]1cnc(C2CCC2)c(C2CCC2)c1 + [H] | 4.892 |
| H | c1cncc(C2CCC2)c1 | [c]1cncc(C2CCC2)c1 + [H] | 4.894 |
| 4-chlorophenyl | Clc1ccc(-c2ncccc2C2CCC2)cc1 | Clc1ccc(-c2nc[c]cc2C2CCC2)cc1 + [H] | 4.909 |
| 4-pyridyl | c1cnc(-c2ccncc2)c(C2CCC2)c1 | [c]1cnc(-c2ccncc2)c(C2CCC2)c1 + [H] | 4.910 |
| chloromethyl | ClCc1ncccc1C1CCC1 | ClCc1nc[c]cc1C1CCC1 + [H] | 4.911 |
| 2-thienyl | c1csc(-c2ncccc2C2CCC2)c1 | [c]1cnc(-c2cccs2)c(C2CCC2)c1 + [H] | 4.917 |

| substituent | molecule | product | bond dissociation enthalpy (eV) |
| --- | --- | --- | --- |
| amino | Nc1ccc2ccc(-c3ccccc3)cc2n1 | Nc1ccc2ccc(-c3ccccc3)[c]c2n1 + [H] | 4.971 |
| aminomethyl | NCc1ccc2ccc(-c3ccccc3)cc2n1 | NCc1ccc2ccc(-c3ccccc3)[c]c2n1 + [H] | 4.973 |
| hydroxy | Oc1ccc2ccc(-c3ccccc3)cc2n1 | Oc1ccc2ccc(-c3ccccc3)[c]c2n1 + [H] | 4.975 |
| ethyl | CCc1ccc2ccc(-c3ccccc3)cc2n1 | CCc1ccc2ccc(-c3ccccc3)[c]c2n1 + [H] | 4.976 |
| vinyl | C=Cc1ccc2ccc(-c3ccccc3)cc2n1 | C=Cc1ccc2ccc(-c3ccccc3)[c]c2n1 + [H] | 4.976 |
| methyl | Cc1ccc2ccc(-c3ccccc3)cc2n1 | Cc1ccc2ccc(-c3ccccc3)[c]c2n1 + [H] | 4.976 |
| hydroxymethyl | OCc1ccc2ccc(-c3ccccc3)cc2n1 | OCc1ccc2ccc(-c3ccccc3)[c]c2n1 + [H] | 4.978 |
| H | c1ccc(-c2ccc3cccnc3c2)cc1 | [c]1c(-c2ccccc2)ccc2cccnc12 + [H] | 4.980 |
| formyl | O=Cc1ccc2ccc(-c3ccccc3)cc2n1 | O=Cc1ccc2ccc(-c3ccccc3)[c]c2n1 + [H] | 4.986 |
| ethynyl | C#Cc1ccc2ccc(-c3ccccc3)cc2n1 | C#Cc1ccc2ccc(-c3ccccc3)[c]c2n1 + [H] | 4.987 |
| chloro | Clc1ccc2ccc(-c3ccccc3)cc2n1 | Clc1ccc2ccc(-c3ccccc3)[c]c2n1 + [H] | 4.991 |
| cyano | N#Cc1ccc2ccc(-c3ccccc3)cc2n1 | N#Cc1ccc2ccc(-c3ccccc3)[c]c2n1 + [H] | 4.999 |

| substituent | molecule | product | bond dissociation enthalpy (eV) |
| --- | --- | --- | --- |
| vinyl | C=CCSCC1CC1 | [CH2]C=C + [S]CC1CC1 | 2.608 |
| cyano | N#CCSCC1CC1 | [CH2]C#N + [S]CC1CC1 | 2.873 |
| dimethylamino | CN(C)CSCC1CC1 | [CH2]N(C)C + [S]CC1CC1 | 2.922 |
| amino | NCSCC1CC1 | [CH2]N + [S]CC1CC1 | 2.950 |
| methoxycarbonyl | COC(=O)CSCC1CC1 | [CH2]C(=O)OC + [S]CC1CC1 | 2.993 |
| cyclopropyl | C1CC1CSCC1CC1 | [CH2]C1CC1 + [S]CC1CC1 | 3.069 |
| carbamoyl | NC(=O)CSCC1CC1 | [CH2]C(N)=O + [S]CC1CC1 | 3.145 |
| acetoxy | CC(=O)OCSCC1CC1 | [CH2]OC(C)=O + [S]CC1CC1 | 3.151 |
| hydroxy | OCSCC1CC1 | [CH2]O + [S]CC1CC1 | 3.158 |
| methyl | CCSCC1CC1 | [CH2]C + [S]CC1CC1 | 3.172 |
| H | CSCC1CC1 | [CH3] + [S]CC1CC1 | 3.186 |
| bromo | BrCSCC1CC1 | [CH2]Br + [S]CC1CC1 | 3.213 |